Conformers, calculated (isolated molecules, atoms numbered as in the SMILES, hydrogens last, machine-learned potential, ±0.4 kJ/mol)

CN(C(=O)O)c1ccc(Cl)cc1:

| conformer | shape | energy above the lowest (kJ/mol) |
| --- | --- | --- |
| 1 | C1-N2-C3-O4 175°; N2-C3-O5-H16 -179°; C1-N2-C6-C7 -30° | 0.00 |
| 2 | C1-N2-C3-O4 6°; N2-C3-O5-H16 179°; C1-N2-C6-C7 -137° | 0.05 |
| 3 | C1-N2-C3-O4 9°; N2-C3-O5-H16 5°; C1-N2-C6-C7 -130° | 19.34 |

CS(=O)(=O)N1CC[C@@H](C2CC2)CC1=O:

| conformer | shape | energy above the lowest (kJ/mol) |
| --- | --- | --- |
| 1 | C1-S2-N5-C6 -133°; C7-C8-C9-C10 -155° | 0.00 |
| 2 | C1-S2-N5-C6 109°; C7-C8-C9-C10 -155° | 0.38 |
| 3 | C1-S2-N5-C6 -133°; C7-C8-C9-C10 -41° | 6.28 |
| 4 | C1-S2-N5-C6 -133°; C7-C8-C9-C10 75° | 6.66 |

O=S(=O)(N[C@@H]1CCCC[C@@H]2CCC[C@@H]21)c1cccc2ccccc12:

| conformer | shape | energy above the lowest (kJ/mol) |
| --- | --- | --- |
| 1 | O1-S2-N4-C5 27°; S2-N4-C5-C6 -90°; O1-S2-C15-C16 -3° | 0.00 |
| 2 | O1-S2-N4-C5 178°; S2-N4-C5-C6 -142°; O1-S2-C15-C16 -137° | 7.87 |
| 3 | O1-S2-N4-C5 150°; S2-N4-C5-C6 -164°; O1-S2-C15-C16 -130° | 10.95 |
| 4 | O1-S2-N4-C5 -124°; S2-N4-C5-C6 -130°; O1-S2-C15-C16 -3° | 12.52 |
| 5 | O1-S2-N4-C5 -168°; S2-N4-C5-C6 -139°; O1-S2-C15-C16 132° | 13.29 |

O=S(=O)(N[C@@H]1CCCC[C@H]2CCC[C@@H]21)c1cccc2ccccc12:

| conformer | shape | energy above the lowest (kJ/mol) |
| --- | --- | --- |
| 1 | O1-S2-N4-C5 179°; S2-N4-C5-C6 -101°; O1-S2-C15-C16 138° | 0.00 |
| 2 | O1-S2-N4-C5 30°; S2-N4-C5-C6 -96°; O1-S2-C15-C16 -4° | 9.37 |
| 3 | O1-S2-N4-C5 -28°; S2-N4-C5-C6 -65°; O1-S2-C15-C16 133° | 13.52 |
| 4 | O1-S2-N4-C5 129°; S2-N4-C5-C6 -79°; O1-S2-C15-C16 108° | 15.51 |
| 5 | O1-S2-N4-C5 168°; S2-N4-C5-C6 -89°; O1-S2-C15-C16 -132° | 16.11 |

C#CCC(=O)/C=C/CSC:

| conformer | shape | energy above the lowest (kJ/mol) |
| --- | --- | --- |
| 1 | C2-C3-C4-O5 -117°; C3-C4-C6-C7 7°; C6-C7-C8-S9 115°; C7-C8-S9-C10 -62° | 0.00 |
| 2 | C2-C3-C4-O5 115°; C3-C4-C6-C7 -1°; C6-C7-C8-S9 111°; C7-C8-S9-C10 -68° | 1.23 |
| 3 | C2-C3-C4-O5 133°; C3-C4-C6-C7 179°; C6-C7-C8-S9 109°; C7-C8-S9-C10 -67° | 1.38 |
| 4 | C2-C3-C4-O5 -132°; C3-C4-C6-C7 -178°; C6-C7-C8-S9 113°; C7-C8-S9-C10 -66° | 2.62 |
| 5 | C2-C3-C4-O5 0°; C3-C4-C6-C7 -178°; C6-C7-C8-S9 113°; C7-C8-S9-C10 -66° | 7.12 |

CS(=O)(=O)CCCCCS:

| conformer | shape | energy above the lowest (kJ/mol) |
| --- | --- | --- |
| 1 | C1-S2-C5-C6 167°; S2-C5-C6-C7 61°; C5-C6-C7-C8 56°; C6-C7-C8-C9 175°; C7-C8-C9-S10 -179° | 0.00 |
| 2 | C1-S2-C5-C6 179°; S2-C5-C6-C7 179°; C5-C6-C7-C8 180°; C6-C7-C8-C9 179°; C7-C8-C9-S10 178° | 0.27 |
| 3 | C1-S2-C5-C6 180°; S2-C5-C6-C7 179°; C5-C6-C7-C8 179°; C6-C7-C8-C9 176°; C7-C8-C9-S10 66° | 0.36 |
| 4 | C1-S2-C5-C6 67°; S2-C5-C6-C7 176°; C5-C6-C7-C8 -179°; C6-C7-C8-C9 -178°; C7-C8-C9-S10 65° | 0.38 |
| 5 | C1-S2-C5-C6 179°; S2-C5-C6-C7 177°; C5-C6-C7-C8 -177°; C6-C7-C8-C9 -63°; C7-C8-C9-S10 -59° | 0.51 |